Proton affinities, computed (gas phase, 298.15 K, machine-learned potential, ±0.5 kcal/mol)

C#CCC=NCC(=O)O:

ion formed	atom	proton affinity (kcal/mol)
C#CCC=[NH+]CC(=O)O	N	222.8

C#CCC=NCC(C)=O:

ion formed	atom	proton affinity (kcal/mol)
C#CCC=[NH+]CC(C)=O	N	226.1

C#CCC=NCC=C:

ion formed	atom	proton affinity (kcal/mol)
C#CCC=[NH+]CC=C	N	226.1

C#CCC=NCCN:

ion formed	atom	proton affinity (kcal/mol)
C#CCC=[NH+]CCN	N	231.5
C#CCC=NCC[NH3+]	N	227.3